# Conformers of C=C[C@@H]1C(=O)N[C@@H]1C(C)C, computed (isolated molecules, atoms numbered as in the SMILES, hydrogens last, ±0.1 kcal/mol)

conformer  shape                               ΔE (kcal/mol)
1          C1-C2-C3-C4 -126°; N6-C7-C8-C9 62°  0.00
2          C1-C2-C3-C4 -3°; N6-C7-C8-C9 59°    0.10
3          C1-C2-C3-C4 -22°; N6-C7-C8-C9 84°   2.12
4          C1-C2-C3-C4 179°; N6-C7-C8-C9 82°   3.04